Conformers, calculated (gas phase, atoms numbered as in the SMILES, hydrogens last, ±0.4 kJ/mol)

CC#C/C(CNC(C)=O)=N\O

conformer,shape,ΔE (kJ/mol)
1,C3-C4-C5-N6 180°; C4-C5-N6-C7 -179°; C5-N6-C7-C8 -180°; C4-N10-O11-H21 -180°,0.00
2,C3-C4-C5-N6 53°; C4-C5-N6-C7 95°; C5-N6-C7-C8 -171°; C4-N10-O11-H21 -179°,7.15

COC[P@@](C)c1c[nH]cn1

conformer,shape,ΔE (kJ/mol)
1,C1-O2-C3-P4 78°; O2-C3-P4-C5 74°; C3-P4-C6-C7 126°,0.00
2,C1-O2-C3-P4 -178°; O2-C3-P4-C5 73°; C3-P4-C6-C7 128°,0.07
3,C1-O2-C3-P4 74°; O2-C3-P4-C5 170°; C3-P4-C6-C7 136°,3.08
4,C1-O2-C3-P4 -174°; O2-C3-P4-C5 -43°; C3-P4-C6-C7 -114°,3.29

NC(=O)[C@@H]1C(=O)OC[C@H]1CO

conformer,shape,ΔE (kJ/mol)
1,H12-N1-C2-O3 -176°; N1-C2-C4-C5 -26°; C8-C9-C10-O11 -165°; C9-C10-O11-H20 -38°; hydrogen bond N1-H···O6 1.97 Å; hydrogen bond O11-H···O3 1.83 Å,0.00
2,H12-N1-C2-O3 -165°; N1-C2-C4-C5 -41°; C8-C9-C10-O11 60°; C9-C10-O11-H20 170°; hydrogen bond N1-H···O6 2.04 Å,6.54
3,H12-N1-C2-O3 -167°; N1-C2-C4-C5 -38°; C8-C9-C10-O11 -57°; C9-C10-O11-H20 -170°; hydrogen bond N1-H···O6 2.01 Å,10.10
4,H12-N1-C2-O3 -8°; N1-C2-C4-C5 -40°; C8-C9-C10-O11 -58°; C9-C10-O11-H20 -80°; hydrogen bond N1-H···O6 2.03 Å,10.56

C=C[C@@]1(S(=O)(=O)NC2CCCC2)[C@@H](F)O[C@@](Cl)(CCO)C[C@]1(C)O

conformer,shape,ΔE (kJ/mol)
1,C1-C2-C3-S4 -111°; C2-C3-S4-O5 178°; C3-S4-N7-C8 -86°; S4-N7-C8-C9 136°; O15-C16-C18-C19 48°; C2 on C3 axial; S4 on C3 equatorial; F14 on C13 equatorial; Cl17 on C16 axial; C18 on C16 equatorial; C23 on C22 equatorial; O24 on C22 axial; hydrogen bond O20-H···O15 2.06 Å; hydrogen bond O24-H···O5 1.94 Å,0.00
2,C1-C2-C3-S4 51°; C2-C3-S4-O5 173°; C3-S4-N7-C8 -85°; S4-N7-C8-C9 -127°; O15-C16-C18-C19 -62°; C2 on C3 axial; S4 on C3 equatorial; F14 on C13 equatorial; Cl17 on C16 axial; C18 on C16 equatorial; C23 on C22 equatorial; O24 on C22 axial; hydrogen bond O24-H···O5 1.92 Å,1.85
3,C1-C2-C3-S4 -120°; C2-C3-S4-O5 -51°; C3-S4-N7-C8 -84°; S4-N7-C8-C9 -111°; O15-C16-C18-C19 -176°; C2 on C3 axial; S4 on C3 equatorial; F14 on C13 equatorial; Cl17 on C16 axial; C18 on C16 equatorial; C23 on C22 equatorial; O24 on C22 axial; hydrogen bond O24-H···O6 1.93 Å,5.16
4,C1-C2-C3-S4 50°; C2-C3-S4-O5 -59°; C3-S4-N7-C8 -86°; S4-N7-C8-C9 -131°; O15-C16-C18-C19 -180°; C2 on C3 axial; S4 on C3 equatorial; F14 on C13 equatorial; Cl17 on C16 axial; C18 on C16 equatorial; C23 on C22 equatorial; O24 on C22 axial; hydrogen bond O24-H···O6 1.93 Å,7.22
5,C1-C2-C3-S4 56°; C2-C3-S4-O5 155°; C3-S4-N7-C8 -109°; S4-N7-C8-C9 155°; O15-C16-C18-C19 -51°; C2 on C3 axial; S4 on C3 equatorial; F14 on C13 equatorial; Cl17 on C16 axial; C18 on C16 equatorial; C23 on C22 equatorial; O24 on C22 axial; hydrogen bond O20-H···O15 2.11 Å,17.89

C=C[C@@]1(S(=O)(=O)NC2CCCC2)[C@@H](F)O[C@](Cl)(CCO)C[C@@]1(C)O

conformer,shape,ΔE (kJ/mol)
1,C1-C2-C3-S4 -72°; C2-C3-S4-O5 72°; C3-S4-N7-C8 106°; S4-N7-C8-C9 86°; O15-C16-C18-C19 58°; C2 on C3 equatorial; S4 on C3 axial; F14 on C13 axial; Cl17 on C16 axial; C18 on C16 equatorial; C23 on C22 equatorial; O24 on C22 axial,0.00
2,C1-C2-C3-S4 122°; C2-C3-S4-O5 63°; C3-S4-N7-C8 100°; S4-N7-C8-C9 85°; O15-C16-C18-C19 -59°; C2 on C3 equatorial; S4 on C3 axial; F14 on C13 axial; Cl17 on C16 axial; C18 on C16 equatorial; C23 on C22 equatorial; O24 on C22 axial,8.16
3,C1-C2-C3-S4 56°; C2-C3-S4-O5 -77°; C3-S4-N7-C8 90°; S4-N7-C8-C9 112°; O15-C16-C18-C19 58°; C2 on C3 axial; S4 on C3 equatorial; F14 on C13 equatorial; Cl17 on C16 equatorial; C18 on C16 axial; C23 on C22 axial; O24 on C22 equatorial; hydrogen bond O24-H···O5 2.01 Å,10.37
4,C1-C2-C3-S4 -117°; C2-C3-S4-O5 -68°; C3-S4-N7-C8 -85°; S4-N7-C8-C9 142°; O15-C16-C18-C19 180°; C2 on C3 axial; S4 on C3 equatorial; F14 on C13 equatorial; Cl17 on C16 equatorial; C18 on C16 axial; C23 on C22 axial; O24 on C22 equatorial; hydrogen bond O24-H···O5 2.07 Å,12.83
5,C1-C2-C3-S4 -119°; C2-C3-S4-O5 -69°; C3-S4-N7-C8 131°; S4-N7-C8-C9 158°; O15-C16-C18-C19 57°; C2 on C3 axial; S4 on C3 equatorial; F14 on C13 equatorial; Cl17 on C16 equatorial; C18 on C16 axial; C23 on C22 axial; O24 on C22 equatorial; hydrogen bond O24-H···O5 2.01 Å,19.85

C=C[C@@]1(S(=O)(=O)NC2CCCC2)[C@@H](F)O[C@](Cl)(CCO)C[C@]1(C)O

conformer,shape,ΔE (kJ/mol)
1,C1-C2-C3-S4 -126°; C2-C3-S4-O5 -179°; C3-S4-N7-C8 -80°; S4-N7-C8-C9 -116°; O15-C16-C18-C19 41°; C2 on C3 axial; S4 on C3 equatorial; F14 on C13 equatorial; Cl17 on C16 equatorial; C18 on C16 axial; C23 on C22 equatorial; O24 on C22 axial; hydrogen bond O24-H···O5 1.89 Å,0.00
2,C1-C2-C3-S4 -94°; C2-C3-S4-O5 68°; C3-S4-N7-C8 93°; S4-N7-C8-C9 105°; O15-C16-C18-C19 54°; C2 on C3 equatorial; S4 on C3 axial; F14 on C13 axial; Cl17 on C16 axial; C18 on C16 equatorial; C23 on C22 axial; O24 on C22 equatorial; hydrogen bond N7-H···O24 2.25 Å; hydrogen bond O20-H···O15 2.11 Å,3.00
3,C1-C2-C3-S4 -95°; C2-C3-S4-O5 68°; C3-S4-N7-C8 92°; S4-N7-C8-C9 101°; O15-C16-C18-C19 60°; C2 on C3 equatorial; S4 on C3 axial; F14 on C13 axial; Cl17 on C16 axial; C18 on C16 equatorial; C23 on C22 axial; O24 on C22 equatorial; hydrogen bond N7-H···O24 2.24 Å,3.61
4,C1-C2-C3-S4 46°; C2-C3-S4-O5 176°; C3-S4-N7-C8 95°; S4-N7-C8-C9 -150°; O15-C16-C18-C19 53°; hydrogen bond O24-H···O5 2.01 Å,13.24
5,C1-C2-C3-S4 -93°; C2-C3-S4-O5 -159°; C3-S4-N7-C8 -110°; S4-N7-C8-C9 -87°; O15-C16-C18-C19 180°; C2 on C3 equatorial; S4 on C3 axial; F14 on C13 axial; Cl17 on C16 axial; C18 on C16 equatorial; C23 on C22 axial; O24 on C22 equatorial,13.51